Dissociation curves, calculated (gas phase, molecules kept rigid in the shapes that they have in contact, zero with the same shapes far apart, ±0.4 kJ/mol)

N#C[SiH2]CCN and COC (dimethyl ether), Si···O

distance (Å): interaction energy (kJ/mol)
- 2.66: -15.1
- 2.86: -25.4
- 3.06: -27.8
- 3.26: -26.4
- 3.46: -23.3
- 3.76: -18.2
- 4.06: -13.8
- 4.56: -8.6
- 5.06: -5.5
- 6.06: -2.5
- 7.06: -1.3
- 9.06: -0.5

CC(=O)C(Cl)Cl and OC=O, O···H

- 1.41: -8.9
- 1.61: -32.8
- 1.81: -37.9
- 2.01: -35.4
- 2.21: -30.4
- 2.51: -22.8
- 2.81: -16.6
- 3.31: -9.9
- 3.81: -6.2
- 4.81: -2.8
- 5.81: -1.4
- 7.81: -0.5

CC[C@@H](N)O and Oc1ccccc1 (phenol), O···H

- 1.42: -10.9
- 1.62: -32.2
- 1.82: -36.7
- 2.02: -34.4
- 2.22: -29.9
- 2.52: -22.7
- 2.82: -16.9
- 3.32: -10.3
- 3.82: -6.5
- 4.82: -2.8
- 5.82: -1.4
- 7.82: -0.5

C#CC[C@@H](C)O and CC=O (acetaldehyde), H···O

- 1.53: -12.9
- 1.73: -29.9
- 1.93: -33.6
- 2.13: -31.6
- 2.33: -27.6
- 2.63: -21.2
- 2.93: -15.8
- 3.43: -9.7
- 3.93: -6.1
- 4.93: -2.8
- 5.93: -1.4
- 7.93: -0.5

C=C=CS and c1cc[nH]c1 (pyrrole), S···H

- 2.26: -15.7
- 2.46: -24.5
- 2.66: -26.5
- 2.86: -25.3
- 3.06: -22.7
- 3.36: -18.3
- 3.66: -14.3
- 4.16: -9.3
- 4.66: -6.0
- 5.66: -2.6
- 6.66: -1.2
- 8.66: -0.3

ClC1=NOCC1 and CC(N)=O (acetamide), N···H

- 1.76: -18.9
- 1.96: -36.0
- 2.16: -39.9
- 2.36: -37.8
- 2.56: -33.5
- 2.86: -26.5
- 3.16: -20.4
- 3.66: -13.1
- 4.16: -8.7
- 5.16: -4.2
- 6.16: -2.3
- 8.16: -0.9